**Isomers of C9H8N4O2 (calculated, isolated molecules, 298.15 K, ±0.7 kcal/mol)**

isomer,enthalpy above the lowest of these (kcal/mol)
Nc1ccccc1C(=O)Nc1conn1,0.0
OCO/N=C/c1cnc2nccnc2c1,22.0
C#C/C(=N\OC(C)C)c1noc(C#N)n1,97.1